# Calculated enthalpies of isomers (isolated molecules, 298.15 K, ±3 kJ/mol)

## C8H10F2N2O3

| isomer | enthalpy above the lowest of these (kJ/mol) |
| --- | --- |
| C[C@H](C(=O)c1nnco1)C(F)(F)CCO | 0.0 |
| CN(C(F)F)[C@](C)(c1ccco1)[N+](=O)[O-] | 242.4 |
| CCc1c(OC)c[nH]c1C(F)(F)[N+](=O)[O-] | 245.4 |

## C12H16N2O

| isomer | enthalpy above the lowest of these (kJ/mol) |
| --- | --- |
| CN(C)c1cccc(/C=C/CC(N)=O)c1 | 0.0 |
| NC[C@H](NC(=O)c1ccccc1)C1CC1 | 12.6 |
| CC[C@]1(C=O)Cc2cnccc2[C@H]1NC | 29.4 |
| CN(C)[C@H]1CC[C@@H](c2ccncc2)C1=O | 44.3 |